Isomers of C17H16O, calculated (isolated molecules, 298.15 K, machine-learned potential, ±1.2 kJ/mol):

isomer                        enthalpy above the lowest of these (kJ/mol)
C=CC/C=C/c1cccc(Oc2ccccc2)c1  0.4
C=CC/C=C\c1cccc(Oc2ccccc2)c1  0.0